**Calculated bond dissociation enthalpies (gas phase, 298.15 K, ±0.5 kcal/mol)**

O=CCC(=O)C(O)[N+](=O)[O-]

bond,radicals formed,bond dissociation enthalpy (kcal/mol)
C-C,[CH]=O + [CH2]C(=O)C(O)[N+](=O)[O-],75.0
C-C,[CH2]C=O + O=[C]C(O)[N+](=O)[O-],80.4
C-C,O=[C]CC=O + O=[N+]([O-])[CH]O,70.2
C-O,O=CCC(=O)[CH][N+](=O)[O-] + [OH],93.8
C-H,O=[C]CC(=O)C(O)[N+](=O)[O-] + [H],90.2
C-H,O=C[CH]C(=O)C(O)[N+](=O)[O-] + [H],91.2
C-H,O=CCC(=O)[C](O)[N+](=O)[O-] + [H],85.3
O-H,[O]C(C(=O)CC=O)[N+](=O)[O-] + [H],108.0
C-N,O=CCC(=O)[CH]O + O=[N+][O-],40.7

NCCC=NCC(N)=O

bond,radicals formed,bond dissociation enthalpy (kcal/mol)
C-N,[NH2] + [CH2]CC=NCC(N)=O,85.8
C-C,[CH2]N + [CH2]C=NCC(N)=O,71.2
C-C,[CH2]CN + [CH]=NCC(N)=O,92.2
C-N,[N]=CCCN + [CH2]C(N)=O,72.7
C-C,[CH2]N=CCCN + N[C]=O,76.6
C-N,NCCC=NC[C]=O + [NH2],101.2
N-H,[NH]CCC=NCC(N)=O + [H],101.0
C-H,N[CH]CC=NCC(N)=O + [H],91.0
C-H,NC[CH]C=NCC(N)=O + [H],88.6
C-H,NCC[C]=NCC(N)=O + [H],97.5
C-H,NCCC=N[CH]C(N)=O + [H],84.6
N-H,[NH]C(=O)CN=CCCN + [H],116.2

COC(=O)c1cccc(SC)c1

bond,radicals formed,bond dissociation enthalpy (kcal/mol)
C-O,[CH3] + CSc1cccc(C([O])=O)c1,87.7
C-O,C[O] + CSc1cccc([C]=O)c1,100.5
C-C,CO[C]=O + CSc1c[c]ccc1,107.8
C-S,COC(=O)c1c[c]ccc1 + C[S],86.8
C-S,COC(=O)c1cccc([S])c1 + [CH3],68.3
C-H,[CH2]OC(=O)c1cccc(SC)c1 + [H],99.1
C-H,COC(=O)c1[c]ccc(SC)c1 + [H],114.4
C-H,COC(=O)c1c[c]cc(SC)c1 + [H],112.9
C-H,COC(=O)c1cc[c]c(SC)c1 + [H],113.4
C-H,[CH2]Sc1cccc(C(=O)OC)c1 + [H],94.4
C-H,COC(=O)c1[c]c(SC)ccc1 + [H],113.3